Isomers, computed (gas phase, 298.15 K, machine-learned potential, ±0.2 kcal/mol)

C13H12N2O2:

{"isomer": "C=C[C@H](O/C=C\\c1ccc(C#N)cc1)C(N)=O", "relative_enthalpy_kcal_per_mol": 0.0}
{"isomer": "C=C[C@H](O/C=C/c1ccc(C#N)cc1)C(N)=O", "relative_enthalpy_kcal_per_mol": 0.8}

C6H9NO2:

{"isomer": "CO[C@H]1CO[C@H](C#N)C1", "relative_enthalpy_kcal_per_mol": 0.0}
{"isomer": "CO[C@H]1CO[C@@H](C#N)C1", "relative_enthalpy_kcal_per_mol": 0.4}

C11H20N2:

{"isomer": "C=CN[C@]1(CC)CC[C@@H]2CCN[C@@H]21", "relative_enthalpy_kcal_per_mol": 0.0}
{"isomer": "C=CN[C@]1(CC)CC[C@H]2CCN[C@H]21", "relative_enthalpy_kcal_per_mol": 1.2}
{"isomer": "C=CN[C@]1(CC)CC[C@H]2CCN[C@@H]21", "relative_enthalpy_kcal_per_mol": 10.0}
{"isomer": "C=CN[C@]1(CC)CC[C@@H]2CCN[C@H]21", "relative_enthalpy_kcal_per_mol": 12.6}